**Calculated electron affinities of radicals (isolated molecules, 298.15 K, machine-learned potential, ±2 kJ/mol)**

radical: anion; electron affinity (kJ/mol)
- [O]C(=O)CCCCCCc1ccccc1: O=C([O-])CCCCCCc1ccccc1; 348
- O=C(O)[CH]CCCCCc1ccccc1: O=C(O)[CH-]CCCCCc1ccccc1; 184
- CC(C)(C)c1cc([S])cc(C2CC2)n1: CC(C)(C)c1cc([S-])cc(C2CC2)n1; 271
- [O]Nc1ccncc1: [O-]Nc1ccncc1; 150
- O[N]c1ccncc1: O[N-]c1ccncc1; 184
- [CH2]C(=O)NCC(C)OC(=O)CB(O)O: [CH2-]C(=O)NCC(C)OC(=O)CB(O)O; 189
- CC(=O)[N]CC(C)OC(=O)CB(O)O: CC(=O)[N-]CC(C)OC(=O)CB(O)O; 334
- CC(=O)NCC(C)OC(=O)[CH]B(O)O: CC(=O)NCC(C)OC(=O)[CH-]B(O)O; 274
- CC(=O)NCC(C)OC(=O)CB([O])O: CC(=O)NCC(C)OC(=O)CB([O-])O; 413
- O=C[C]1CC(C(=O)O)CCC1C(F)(F)F: O=C[C-]1CC(C(=O)O)CCC1C(F)(F)F; 228
- O=CC1C[C](C(=O)O)CCC1C(F)(F)F: O=CC1C[C-](C(=O)O)CCC1C(F)(F)F; 202
- [O]C(=O)C1CCC(C(F)(F)F)C(C=O)C1: O=CC1CC(C(=O)[O-])CCC1C(F)(F)F; 379